**Calculated reaction thermochemistry (isolated molecules, 298.15 K, ±0.04 eV)**

reaction	type	heat of reaction (eV)	Gibbs energy of reaction (eV)
COCCC(CSC)c1ccccc1 + nitric acid (O[N+](=O)[O-]) -> COCCC(CSC)c1ccccc1[N+](=O)[O-] + water (O)	nitration of the aromatic ring with nitric acid	-1.175	-1.084
COCCC(CSC)c1ccccc1 + chlorine (ClCl) -> COCCC(CSC)c1ccc(Cl)cc1 + hydrogen chloride (Cl)	chlorination of the aromatic ring	-1.256	-1.217
COCCC(CSC)c1ccccc1 + chlorine (ClCl) -> COCCC(CSC)c1cccc(Cl)c1 + hydrogen chloride (Cl)	chlorination of the aromatic ring	-1.294	-1.255
COCCC(CSC)c1ccccc1 + chlorine (ClCl) -> COCCC(CSCCl)c1ccccc1 + hydrogen chloride (Cl)	chlorination of a saturated carbon	-1.171	-1.097
COCCC(CSC)c1ccccc1 + methane (C) -> CCSC + COCCCc1ccccc1	exchange of groups with methane	0.190	0.072
COCCC(CSC)c1ccccc1 + hydrogen peroxide (OO) -> COCCC(CS(C)=O)c1ccccc1 + water (O)	oxidation of the sulfur atom with hydrogen peroxide	-2.245	-2.162
COCCC(CSC)c1ccccc1 + methane (C) -> CCC(CSC)c1ccccc1 + dimethyl ether (COC)	exchange of groups with methane	0.269	0.195
COCCC(CSC)c1ccccc1 + nitric acid (O[N+](=O)[O-]) -> COCCC(CSC)c1cccc([N+](=O)[O-])c1 + water (O)	nitration of the aromatic ring with nitric acid	-1.344	-1.270
CC(=O)NN1CC(C)CC1=O + chlorine (ClCl) -> CC(=O)NN1CC(CCl)CC1=O + hydrogen chloride (Cl)	chlorination of a saturated carbon	-1.224	-1.202
CC(=O)NN1CC(C)CC1=O + water (O) -> acetic acid (CC(=O)O) + CC1CC(=O)N(N)C1	hydrolysis of the C(=O)-N bond	0.092	0.019
CC(=O)NN1CC(C)CC1=O + chlorine (ClCl) -> CC(=O)NN1C(=O)CC(C)C1Cl + hydrogen chloride (Cl)	chlorination of a saturated carbon	-1.406	-1.394
CC(=O)NN1CC(C)CC1=O + methane (C) -> ethane (CC) + CC1CC(=O)N(NC=O)C1	exchange of groups with methane	0.425	0.413
Cc1ccc(C=CC(=O)CC(C)(C)C)cc1 + hydrogen cyanide (C#N) -> Cc1ccc(C=CC(O)(C#N)CC(C)(C)C)cc1	addition of hydrogen cyanide to the carbonyl group	-0.263	0.238
Cc1ccc(C=CC(=O)CC(C)(C)C)cc1 + chlorine (ClCl) -> Cc1ccc(C=CC(=O)CC(C)(C)CCl)cc1 + hydrogen chloride (Cl)	chlorination of a saturated carbon	-1.293	-1.256
Cc1ccc(C=CC(=O)CC(C)(C)C)cc1 + hydrogen ([H][H]) -> Cc1ccc(CCC(=O)CC(C)(C)C)cc1	hydrogenation of the C=C bond	-1.117	-0.719
Cc1ccc(C=CC(=O)CC(C)(C)C)cc1 + water (O) -> Cc1ccc(C=CC(O)(O)CC(C)(C)C)cc1	hydration of the carbonyl group	-0.014	0.510
Cc1ccc(C=CC(=O)CC(C)(C)C)cc1 + hydrogen bromide (Br) -> Cc1ccc(C(Br)CC(=O)CC(C)(C)C)cc1	addition of hydrogen bromide to the C=C bond	-0.592	-0.092
Cc1ccc(C=CC(=O)CC(C)(C)C)cc1 + methane (C) -> C=CC(=O)CC(C)(C)C + Cc1ccc(C)cc1	exchange of groups with methane	0.380	0.258
Cc1ccc(C=CC(=O)CC(C)(C)C)cc1 + hydroxylamine (NO) -> Cc1ccc(C=CC(CC(C)(C)C)=NO)cc1 + water (O)	oxime formation	-0.513	-0.413
Cc1ccc(C=CC(=O)CC(C)(C)C)cc1 + hydrogen ([H][H]) -> Cc1ccc(C=CC(O)CC(C)(C)C)cc1	hydrogenation of the C=O bond	-0.478	-0.102
O=Cc1cc(-c2ccccc2)[nH]n1 + hydrogen cyanide (C#N) -> N#CC(O)c1cc(-c2ccccc2)[nH]n1	addition of hydrogen cyanide to the carbonyl group	-0.429	0.046
O=Cc1cc(-c2ccccc2)[nH]n1 + methanol (CO) -> COC(O)c1cc(-c2ccccc2)[nH]n1	addition of methanol to the carbonyl group	-0.376	0.173
O=Cc1cc(-c2ccccc2)[nH]n1 + hydrogen peroxide (OO) -> O=C(O)c1cc(-c2ccccc2)[nH]n1 + water (O)	oxidation of the C(=O)-H group with hydrogen peroxide	-3.731	-3.666
O=Cc1cc(-c2ccccc2)[nH]n1 + hydrogen ([H][H]) -> OCc1cc(-c2ccccc2)[nH]n1	hydrogenation of the C=O bond	-0.647	-0.290
O=Cc1cc(-c2ccccc2)[nH]n1 + nitric acid (O[N+](=O)[O-]) -> O=Cc1cc(-c2ccccc2[N+](=O)[O-])[nH]n1 + water (O)	nitration of the aromatic ring with nitric acid	-1.119	-1.040
O=Cc1cc(-c2ccccc2)[nH]n1 + chlorine (ClCl) -> O=Cc1cc(-c2ccc(Cl)cc2)[nH]n1 + hydrogen chloride (Cl)	chlorination of the aromatic ring	-1.251	-1.228
O=Cc1cc(-c2ccccc2)[nH]n1 + chlorine (ClCl) -> O=Cc1cc(-c2ccccc2Cl)[nH]n1 + hydrogen chloride (Cl)	chlorination of the aromatic ring	-1.223	-1.187
O=Cc1cc(-c2ccccc2)[nH]n1 + water (O) -> OC(O)c1cc(-c2ccccc2)[nH]n1	hydration of the carbonyl group	-0.155	0.328
COCC(Cl)CC(N)=O + methane (C) -> CC(Cl)CC(N)=O + dimethyl ether (COC)	exchange of groups with methane	0.213	0.124
COCC(Cl)CC(N)=O + methane (C) -> CCC(N)=O + COCCCl	exchange of groups with methane	0.255	0.085
COCC(Cl)CC(N)=O -> COCC=CC(N)=O + hydrogen chloride (Cl)	loss of hydrogen chloride	0.626	0.094
COCC(Cl)CC(N)=O -> COC=CCC(N)=O + hydrogen chloride (Cl)	loss of hydrogen chloride	0.509	0.020
COCC(Cl)CC(N)=O + chlorine (ClCl) -> NC(=O)CC(Cl)COCCl + hydrogen chloride (Cl)	chlorination of a saturated carbon	-1.380	-1.375
COCC(Cl)CC(N)=O + water (O) -> COCC(Cl)CC(=O)O + ammonia (N)	hydrolysis of the C(=O)-N bond	0.050	0.026
COCC(Cl)CC(N)=O + water (O) -> COCC(O)CC(N)=O + hydrogen chloride (Cl)	exchange of chlorine for hydroxyl	0.072	0.094
COCC(Cl)CC(N)=O + chlorine (ClCl) -> COC(Cl)C(Cl)CC(N)=O + hydrogen chloride (Cl)	chlorination of a saturated carbon	-1.448	-1.445
CC(C)c1ccc(-c2ccccc2)[nH]1 + nitric acid (O[N+](=O)[O-]) -> CC(C)c1ccc(-c2ccc([N+](=O)[O-])cc2)[nH]1 + water (O)	nitration of the aromatic ring with nitric acid	-1.365	-1.302
CC(C)c1ccc(-c2ccccc2)[nH]1 + chlorine (ClCl) -> CC(C)(Cl)c1ccc(-c2ccccc2)[nH]1 + hydrogen chloride (Cl)	chlorination of a saturated carbon	-1.447	-1.393
CC(C)c1ccc(-c2ccccc2)[nH]1 + chlorine (ClCl) -> CC(C)c1cc(Cl)c(-c2ccccc2)[nH]1 + hydrogen chloride (Cl)	chlorination of the aromatic ring	-1.192	-1.167
CC(C)c1ccc(-c2ccccc2)[nH]1 + chlorine (ClCl) -> CC(CCl)c1ccc(-c2ccccc2)[nH]1 + hydrogen chloride (Cl)	chlorination of a saturated carbon	-1.288	-1.243
CC(C)c1ccc(-c2ccccc2)[nH]1 + chlorine (ClCl) -> CC(C)c1ccc(-c2cccc(Cl)c2)[nH]1 + hydrogen chloride (Cl)	chlorination of the aromatic ring	-1.289	-1.263
CC(C)c1ccc(-c2ccccc2)[nH]1 + methane (C) -> propane (CCC) + Cc1ccc(-c2ccccc2)[nH]1	exchange of groups with methane	0.164	0.070
CC(C)c1ccc(-c2ccccc2)[nH]1 + nitric acid (O[N+](=O)[O-]) -> CC(C)c1[nH]c(-c2ccccc2)cc1[N+](=O)[O-] + water (O)	nitration of the aromatic ring with nitric acid	-1.414	-1.327
C#CC(C[N+](=O)[O-])C(=O)NCC(C)C + chlorine (ClCl) -> C#CC(C[N+](=O)[O-])C(=O)NCC(C)(C)Cl + hydrogen chloride (Cl)	chlorination of a saturated carbon	-1.493	-1.420
C#CC(C[N+](=O)[O-])C(=O)NCC(C)C + 3 hydrogen ([H][H]) -> C#CC(CN)C(=O)NCC(C)C + 2 water (O)	reduction of the nitro group with hydrogen	-4.589	-4.440
C#CC(C[N+](=O)[O-])C(=O)NCC(C)C + hydrogen ([H][H]) -> C=CC(C[N+](=O)[O-])C(=O)NCC(C)C	hydrogenation of the C#C bond to C=C	-1.823	-1.432
C#CC(C[N+](=O)[O-])C(=O)NCC(C)C + methane (C) -> C#CC(C)C(=O)NCC(C)C + nitromethane (C[N+](=O)[O-])	exchange of groups with methane	0.128	0.000
C#CC(C[N+](=O)[O-])C(=O)NCC(C)C + methane (C) -> C#CC(C[N+](=O)[O-])C(=O)NC + isobutane (CC(C)C)	exchange of groups with methane	0.205	0.121
C#CC(C[N+](=O)[O-])C(=O)NCC(C)C + water (O) -> C#CC(C[N+](=O)[O-])C(=O)O + CC(C)CN	hydrolysis of the C(=O)-N bond	0.519	0.431
C#CC(C[N+](=O)[O-])C(=O)NCC(C)C + chlorine (ClCl) -> C#CC(C[N+](=O)[O-])C(=O)NC(Cl)C(C)C + hydrogen chloride (Cl)	chlorination of a saturated carbon	-1.344	-1.282
COc1nccc(C(F)(F)F)n1 + nitric acid (O[N+](=O)[O-]) -> COc1ncc([N+](=O)[O-])c(C(F)(F)F)n1 + water (O)	nitration of the aromatic ring with nitric acid	-0.810	-0.743
COc1nccc(C(F)(F)F)n1 + chlorine (ClCl) -> COc1nc(Cl)cc(C(F)(F)F)n1 + hydrogen chloride (Cl)	chlorination of the aromatic ring	-1.306	-1.283
COc1nccc(C(F)(F)F)n1 + nitric acid (O[N+](=O)[O-]) -> COc1nc([N+](=O)[O-])cc(C(F)(F)F)n1 + water (O)	nitration of the aromatic ring with nitric acid	-1.075	-1.016
COc1nccc(C(F)(F)F)n1 + chlorine (ClCl) -> COc1ncc(Cl)c(C(F)(F)F)n1 + hydrogen chloride (Cl)	chlorination of the aromatic ring	-1.011	-0.986
COc1nccc(C(F)(F)F)n1 + chlorine (ClCl) -> FC(F)(F)c1ccnc(OCCl)n1 + hydrogen chloride (Cl)	chlorination of a saturated carbon	-1.224	-1.194
CS(=O)(=O)C=S + chlorine (ClCl) -> O=S(=O)(C=S)CCl + hydrogen chloride (Cl)	chlorination of a saturated carbon	-0.924	-0.900
O=CC(NC(=O)c1ccccc1)C1CC1 + chlorine (ClCl) -> O=CC(NC(=O)c1ccc(Cl)cc1)C1CC1 + hydrogen chloride (Cl)	chlorination of the aromatic ring	-1.256	-1.240
O=CC(NC(=O)c1ccccc1)C1CC1 + methylamine (CN) -> CN=CC(NC(=O)c1ccccc1)C1CC1 + water (O)	imine formation with methylamine	-0.192	-0.139
O=CC(NC(=O)c1ccccc1)C1CC1 + methanol (CO) -> COC(O)C(NC(=O)c1ccccc1)C1CC1	addition of methanol to the carbonyl group	-0.560	0.000
O=CC(NC(=O)c1ccccc1)C1CC1 + hydroxylamine (NO) -> O=C(NC(C=NO)C1CC1)c1ccccc1 + water (O)	oxime formation	-0.528	-0.468
O=CC(NC(=O)c1ccccc1)C1CC1 + nitric acid (O[N+](=O)[O-]) -> O=CC(NC(=O)c1ccccc1[N+](=O)[O-])C1CC1 + water (O)	nitration of the aromatic ring with nitric acid	-1.081	-1.017
O=CC(NC(=O)c1ccccc1)C1CC1 + hydrogen peroxide (OO) -> O=C(NC(C(=O)O)C1CC1)c1ccccc1 + water (O)	oxidation of the C(=O)-H group with hydrogen peroxide	-3.777	-3.716
O=CC(NC(=O)c1ccccc1)C1CC1 + hydrogen cyanide (C#N) -> N#CC(O)C(NC(=O)c1ccccc1)C1CC1	addition of hydrogen cyanide to the carbonyl group	-0.698	-0.198
O=CC(NC(=O)c1ccccc1)C1CC1 + hydrogen ([H][H]) -> CCCC(C=O)NC(=O)c1ccccc1	opening of the three-membered ring with hydrogen	-1.558	-1.208
COc1nc(N(C)C)c[nH]1 + chlorine (ClCl) -> COc1nc(N(C)C)c(Cl)[nH]1 + hydrogen chloride (Cl)	chlorination of the aromatic ring	-1.034	-1.023
COc1nc(N(C)C)c[nH]1 + nitric acid (O[N+](=O)[O-]) -> COc1nc(N(C)C)c([N+](=O)[O-])[nH]1 + water (O)	nitration of the aromatic ring with nitric acid	-1.342	-1.301
COc1nc(N(C)C)c[nH]1 + chlorine (ClCl) -> COc1nc(N(C)CCl)c[nH]1 + hydrogen chloride (Cl)	chlorination of a saturated carbon	-1.491	-1.461
COc1nc(N(C)C)c[nH]1 + chlorine (ClCl) -> CN(C)c1c[nH]c(OCCl)n1 + hydrogen chloride (Cl)	chlorination of a saturated carbon	-1.268	-1.233
COCc1ccc(-c2ccc(N)cc2)[nH]1 + nitric acid (O[N+](=O)[O-]) -> COCc1ccc(-c2ccc(N)cc2[N+](=O)[O-])[nH]1 + water (O)	nitration of the aromatic ring with nitric acid	-1.177	-1.096
COCc1ccc(-c2ccc(N)cc2)[nH]1 + methane (C) -> dimethyl ether (COC) + Cc1ccc(-c2ccc(N)cc2)[nH]1	exchange of groups with methane	0.248	0.152
COCc1ccc(-c2ccc(N)cc2)[nH]1 + chlorine (ClCl) -> COC(Cl)c1ccc(-c2ccc(N)cc2)[nH]1 + hydrogen chloride (Cl)	chlorination of a saturated carbon	-1.431	-1.404
COCc1ccc(-c2ccc(N)cc2)[nH]1 + chlorine (ClCl) -> Nc1ccc(-c2ccc(COCCl)[nH]2)cc1 + hydrogen chloride (Cl)	chlorination of a saturated carbon	-1.426	-1.378
COCc1ccc(-c2ccc(N)cc2)[nH]1 + nitric acid (O[N+](=O)[O-]) -> COCc1[nH]c(-c2ccc(N)cc2)cc1[N+](=O)[O-] + water (O)	nitration of the aromatic ring with nitric acid	-1.447	-1.384
COCc1ccc(-c2ccc(N)cc2)[nH]1 + chlorine (ClCl) -> COCc1ccc(-c2ccc(N)c(Cl)c2)[nH]1 + hydrogen chloride (Cl)	chlorination of the aromatic ring	-1.326	-1.289
COCc1ccc(-c2ccc(N)cc2)[nH]1 + chlorine (ClCl) -> COCc1[nH]c(-c2ccc(N)cc2)cc1Cl + hydrogen chloride (Cl)	chlorination of the aromatic ring	-1.227	-1.207